**Conformers (calculated, gas phase, atoms numbered as in the SMILES, hydrogens last, from a machine-learned potential, ±0.004 eV)**

CSc1cc(NC(=O)[C@H]2C[C@@H](Cl)SC[C@H]2CO)ccc1C#N

conformer: shape | relative energy (eV)
- 1: C1-S2-C3-C4 1°; C4-C5-N6-C7 -12°; C5-N6-C7-O8 4°; N6-C7-C9-C10 -55°; C14-C15-C16-O17 82°; C7 on C9 equatorial; Cl12 on C11 equatorial; C16 on C15 axial; hydrogen bond N6-H···O17 1.99 Å | 0.000
- 2: C1-S2-C3-C4 -121°; C4-C5-N6-C7 -178°; C5-N6-C7-O8 8°; N6-C7-C9-C10 65°; C14-C15-C16-O17 177°; C7 on C9 axial; Cl12 on C11 axial; C16 on C15 equatorial | 0.154
- 3: C1-S2-C3-C4 -120°; C4-C5-N6-C7 172°; C5-N6-C7-O8 1°; N6-C7-C9-C10 -31°; C14-C15-C16-O17 50°; C7 on C9 axial; Cl12 on C11 axial; C16 on C15 equatorial; hydrogen bond O17-H···O8 2.03 Å | 0.195
- 4: C1-S2-C3-C4 121°; C4-C5-N6-C7 -159°; C5-N6-C7-O8 -7°; N6-C7-C9-C10 147°; C14-C15-C16-O17 179°; hydrogen bond N6-H···O17 2.09 Å | 0.244
- 5: C1-S2-C3-C4 123°; C4-C5-N6-C7 17°; C5-N6-C7-O8 -7°; N6-C7-C9-C10 144°; C14-C15-C16-O17 -178°; hydrogen bond N6-H···O17 2.19 Å | 0.268

CC(=O)[C@H](O)[C@H](O)C=O

- 1: C1-C2-C4-O5 -173°; C2-C4-O5-H14 -4°; C2-C4-C6-O7 -64°; C4-C6-O7-H16 -122°; C4-C6-C8-O9 123°; hydrogen bond O5-H···O3 1.93 Å; hydrogen bond O7-H···O9 1.98 Å | 0.000
- 2: C1-C2-C4-O5 -35°; C2-C4-O5-H14 -175°; C2-C4-C6-O7 -61°; C4-C6-O7-H16 56°; C4-C6-C8-O9 -31°; hydrogen bond O5-H···O9 1.95 Å; hydrogen bond O7-H···O3 1.95 Å | 0.078
- 3: C1-C2-C4-O5 179°; C2-C4-O5-H14 2°; C2-C4-C6-O7 178°; C4-C6-O7-H16 -44°; C4-C6-C8-O9 -56°; hydrogen bond O5-H···O3 1.96 Å; hydrogen bond O7-H···O5 2.22 Å | 0.085
- 4: C1-C2-C4-O5 -27°; C2-C4-O5-H14 -176°; C2-C4-C6-O7 -178°; C4-C6-O7-H16 -131°; C4-C6-C8-O9 125°; hydrogen bond O7-H···O9 2.01 Å | 0.088

COc1ncc(C(=O)O)cn1

- 1: C1-O2-C3-N4 180°; C5-C6-C7-O8 -180°; C6-C7-O9-H16 -180° | 0.000
- 2: C1-O2-C3-N4 180°; C5-C6-C7-O8 0°; C6-C7-O9-H16 180° | 0.001
- 3: C1-O2-C3-N4 180°; C5-C6-C7-O8 -167°; C6-C7-O9-H16 5° | 0.297
- 4: C1-O2-C3-N4 0°; C5-C6-C7-O8 165°; C6-C7-O9-H16 -7° | 0.304

COCc1cccc(/C=C/NC(C)=O)c1

- 1: C1-O2-C3-C4 68°; O2-C3-C4-C5 -132°; C7-C8-C9-C10 6°; C9-C10-N11-C12 -179°; C10-N11-C12-C13 180° | 0.000
- 2: C1-O2-C3-C4 -68°; O2-C3-C4-C5 -47°; C7-C8-C9-C10 -172°; C9-C10-N11-C12 -179°; C10-N11-C12-C13 177° | 0.002
- 3: C1-O2-C3-C4 -67°; O2-C3-C4-C5 -48°; C7-C8-C9-C10 -6°; C9-C10-N11-C12 180°; C10-N11-C12-C13 179° | 0.009
- 4: C1-O2-C3-C4 -67°; O2-C3-C4-C5 -46°; C7-C8-C9-C10 9°; C9-C10-N11-C12 -178°; C10-N11-C12-C13 -179° | 0.010
- 5: C1-O2-C3-C4 -70°; O2-C3-C4-C5 145°; C7-C8-C9-C10 -165°; C9-C10-N11-C12 -177°; C10-N11-C12-C13 177° | 0.012

COCc1cccc(/C=C\NC(C)=O)c1

- 1: C1-O2-C3-C4 -178°; O2-C3-C4-C5 -140°; C7-C8-C9-C10 143°; C9-C10-N11-C12 180°; C10-N11-C12-C13 176° | 0.000
- 2: C1-O2-C3-C4 177°; O2-C3-C4-C5 134°; C7-C8-C9-C10 -141°; C9-C10-N11-C12 179°; C10-N11-C12-C13 -175° | 0.001
- 3: C1-O2-C3-C4 -72°; O2-C3-C4-C5 149°; C7-C8-C9-C10 145°; C9-C10-N11-C12 -180°; C10-N11-C12-C13 175° | 0.021
- 4: C1-O2-C3-C4 69°; O2-C3-C4-C5 -140°; C7-C8-C9-C10 -41°; C9-C10-N11-C12 -178°; C10-N11-C12-C13 173° | 0.033

COCC/C(CO)=N/O

- 1: C1-O2-C3-C4 178°; O2-C3-C4-C5 -63°; C3-C4-C5-C6 79°; C4-C5-C6-O7 10°; C5-C6-O7-H19 -62°; hydrogen bond O7-H···O2 1.92 Å | 0.000
- 2: C1-O2-C3-C4 -84°; O2-C3-C4-C5 -74°; C3-C4-C5-C6 75°; C4-C5-C6-O7 5°; C5-C6-O7-H19 -60°; hydrogen bond O7-H···O2 1.89 Å | 0.091
- 3: C1-O2-C3-C4 -178°; O2-C3-C4-C5 60°; C3-C4-C5-C6 -78°; C4-C5-C6-O7 -120°; C5-C6-O7-H19 -60°; hydrogen bond O7-H···O9 2.07 Å | 0.110
- 4: C1-O2-C3-C4 -180°; O2-C3-C4-C5 -71°; C3-C4-C5-C6 76°; C4-C5-C6-O7 -78°; C5-C6-O7-H19 59°; hydrogen bond O7-H···O2 1.86 Å | 0.117
- 5: C1-O2-C3-C4 -178°; O2-C3-C4-C5 -180°; C3-C4-C5-C6 180°; C4-C5-C6-O7 117°; C5-C6-O7-H19 60°; hydrogen bond O7-H···O9 2.09 Å | 0.136